A distorted molecule: calculated positions (Å) and forces (eV/Å, ±0.009); atoms in the order of the SMILES, hydrogens last

**N#Cc1ccc([C@H](O)[C@H](O)Cc2cccs2)cc1**

Energy above the relaxed shape: 2.457 eV

31
positions, forces
N -1.732 4.821 -3.861 3.140 -4.169 4.238
C -1.127 4.048 -3.109 -4.801 6.375 -6.555
C -0.357 3.178 -2.417 1.127 -2.505 1.999
C -0.222 3.369 -1.062 0.941 1.935 2.926
C 0.569 2.485 -0.264 -1.132 3.508 1.777
C 1.154 1.475 -0.884 1.395 -5.859 1.064
C 1.849 0.316 0.019 -3.883 0.477 -3.752
O 2.421 -0.604 -0.824 1.701 -1.778 0.004
C 0.870 -0.358 0.922 0.295 -1.152 0.864
O 1.723 -1.280 1.644 -2.625 -2.146 2.080
C -0.217 -1.144 0.191 -2.081 1.540 2.308
C -1.080 -1.928 1.208 1.431 -1.028 -0.319
C -0.923 -3.267 1.562 1.349 -1.358 -1.993
C -1.807 -3.749 2.564 1.103 1.545 -0.780
C -2.503 -2.699 3.054 -1.271 -0.533 1.099
S -2.221 -1.233 2.268 -0.123 0.637 -0.170
C 0.888 1.102 -2.182 -0.245 0.652 -2.417
C 0.158 1.999 -2.967 0.130 -0.785 -3.012
H -0.552 4.366 -0.598 0.157 -1.787 -0.752
H 0.805 2.655 0.853 -0.717 -0.005 -1.982
H 2.488 0.831 0.555 3.649 2.167 2.979
H 2.882 -1.295 -0.266 -0.925 1.243 -0.812
H 0.461 0.382 1.619 -0.254 -0.172 -0.061
H 1.066 -1.956 2.191 2.373 2.550 -2.118
H -0.874 -0.367 -0.240 0.247 -0.555 -0.396
H 0.186 -1.805 -0.517 0.473 -0.690 -0.985
H -0.214 -4.009 1.025 -1.180 1.628 0.781
H -1.807 -4.748 2.890 -0.237 -0.866 0.468
H -3.234 -2.778 3.840 -0.110 0.299 0.041
H 1.292 0.191 -2.663 -0.232 0.713 0.716
H 0.004 1.843 -4.136 0.301 0.122 2.757